Molecules in contact (calculated, isolated molecules, best geometry found, against the relaxed molecules far apart, from a machine-learned potential, ±0.1 kcal/mol):

pair                         energy gained on contact (kcal/mol)
C=CC[P@@H]C=O with CS        2.0
OCC[C@@H](O)S with CC(N)=O   12.8
OCCO with O=S=O              6.9
C/N=N/CCN with CBr           4.2
O with CO                    5.7
COCN=C=S with CN             5.8
OB(O)[C@@H](O)Cl with CC=O   7.4
C[NH3+] with CO              20.6
C with c1ccc2[nH]ccc2c1      2.1
OCC[C@@H]1C=N1 with c1ccsc1  2.2
CS with [SiH4]               2.1
CBr with CBr                 2.7

19
C=CC[P@@H]C=O and CS, energy gained on contact 2.0 kcal/mol
C 0.018 2.037 -2.356
C 1.144 1.369 -2.110
C 1.466 0.751 -0.787
P 1.369 -1.097 -0.927
C 1.500 -1.524 0.862
O 0.887 -2.419 1.397
H -0.186 2.451 -3.332
H -0.726 2.181 -1.583
H 1.866 1.222 -2.906
H 2.492 0.985 -0.494
H 0.790 1.113 -0.014
H -0.031 -1.238 -1.000
H 2.246 -0.936 1.433
C -2.119 -1.306 2.061
S -1.711 0.223 1.181
H -1.836 -1.235 3.106
H -1.527 -2.088 1.595
H -3.175 -1.537 1.963
H -2.466 1.049 1.913

23
OCC[C@@H](O)S and CC(N)=O, energy gained on contact 12.8 kcal/mol
O -1.761 -1.139 0.184
C -1.063 -1.361 1.409
C -1.121 -0.160 2.337
C -0.403 1.043 1.743
O -1.036 1.441 0.546
S -0.418 2.373 2.988
H -1.844 -0.176 0.105
H -1.513 -2.229 1.888
H -0.016 -1.603 1.193
H -0.659 -0.425 3.289
H -2.161 0.110 2.530
H 0.637 0.789 1.534
H -0.358 1.407 -0.158
H 0.285 3.242 2.256
C 2.104 -0.035 -3.063
C 1.057 -0.021 -1.981
N 0.301 -1.125 -1.861
O 0.912 0.972 -1.269
H 1.736 0.557 -3.899
H 3.002 0.443 -2.685
H 2.337 -1.037 -3.415
H 0.443 -1.896 -2.485
H -0.461 -1.171 -1.187

13
OCCO and O=S=O, energy gained on contact 6.9 kcal/mol
O 1.143 -1.569 -0.265
C 0.364 -0.855 0.691
C -0.968 -0.601 0.031
O -0.791 0.125 -1.179
H 2.066 -1.520 -0.014
H 0.839 0.092 0.947
H 0.222 -1.444 1.601
H -1.602 0.001 0.678
H -1.466 -1.551 -0.176
H -0.062 -0.306 -1.639
O 1.217 2.474 -0.757
S -0.197 2.652 -0.613
O -0.765 2.501 0.694